Computed reaction enthalpies from bond strengths (gas phase, 298.15 K, bond dissociation enthalpies in kJ/mol, machine-learned potential, ±2 kJ/mol)

CC(C)CC(=O)SCS + ClCl → CC(C)Cl + O=C(CCl)SCS: ΔH -75.2 kJ/mol
  broken: C-C in CC(C)CC(=O)SCS 350.6, Cl-Cl in ClCl 242.0
  formed: C-Cl in CC(C)Cl 356.8, C-Cl in O=C(CCl)SCS 311.0